# Bond dissociation enthalpies (calculated, gas phase, 298.15 K, machine-learned potential, ±0.02 eV)

## CC(=O)CC(=N)O

| bond | radicals formed | bond dissociation enthalpy (eV) |
| --- | --- | --- |
| C-C | methyl radical, [CH3] + N=C(O)C[C]=O | 3.723 |
| C-C | acetyl radical, C[C]=O + [CH2]C(=N)O | 3.326 |
| C-C | [CH2]C(C)=O + N=[C]O | 3.874 |
| C-O | CC(=O)C[C]=N + hydroxyl radical, [OH] | 4.693 |
| C-H | [CH2]C(=O)CC(=N)O + hydrogen atom, [H] | 4.177 |
| C-H | CC(=O)[CH]C(=N)O + hydrogen atom, [H] | 3.738 |
| N-H | CC(=O)CC(=[N])O + hydrogen atom, [H] | 4.350 |
| O-H | CC(=O)CC(=N)[O] + hydrogen atom, [H] | 4.409 |

## CC(C)(C)CNS(=O)(=O)CN

| bond | radicals formed | bond dissociation enthalpy (eV) |
| --- | --- | --- |
| C-C | methyl radical, [CH3] + C[C](C)CNS(=O)(=O)CN | 3.806 |
| C-C | tert-butyl radical, C[C](C)C + [CH2]NS(=O)(=O)CN | 3.615 |
| C-N | [CH2]C(C)(C)C + [NH]S(=O)(=O)CN | 3.896 |
| N-S | CC(C)(C)C[NH] + NC[S](=O)=O | 3.141 |
| C-S | CC(C)(C)CN[S](=O)=O + [CH2]N | 2.978 |
| C-N | [CH2]S(=O)(=O)NCC(C)(C)C + amino radical, [NH2] | 3.876 |
| C-H | [CH2]C(C)(C)CNS(=O)(=O)CN + hydrogen atom, [H] | 4.410 |
| C-H | CC(C)(C)[CH]NS(=O)(=O)CN + hydrogen atom, [H] | 4.141 |
| N-H | CC(C)(C)C[N]S(=O)(=O)CN + hydrogen atom, [H] | 4.311 |
| C-H | CC(C)(C)CNS(=O)(=O)[CH]N + hydrogen atom, [H] | 3.948 |
| N-H | CC(C)(C)CNS(=O)(=O)C[NH] + hydrogen atom, [H] | 4.458 |

## CCOC1COC2CCCCC2C1

| bond | radicals formed | bond dissociation enthalpy (eV) |
| --- | --- | --- |
| C-C | methyl radical, [CH3] + [CH2]OC1COC2CCCCC2C1 | 3.778 |
| C-O | ethyl radical, [CH2]C + [O]C1COC2CCCCC2C1 | 3.699 |
| C-O | CC[O] + [CH]1COC2CCCCC2C1 | 3.812 |
| C-H | [CH2]COC1COC2CCCCC2C1 + hydrogen atom, [H] | 4.446 |
| C-H | C[CH]OC1COC2CCCCC2C1 + hydrogen atom, [H] | 4.086 |
| C-H | CCO[C]1COC2CCCCC2C1 + hydrogen atom, [H] | 4.156 |
| C-H | CCOC1[CH]OC2CCCCC2C1 + hydrogen atom, [H] | 4.151 |
| C-H | CCOC1CO[C]2CCCCC2C1 + hydrogen atom, [H] | 4.144 |
| C-H | CCOC1COC2[CH]CCCC2C1 + hydrogen atom, [H] | 4.367 |
| C-H | CCOC1COC2C[CH]CCC2C1 + hydrogen atom, [H] | 4.308 |
| C-H | CCOC1COC2CC[CH]CC2C1 + hydrogen atom, [H] | 4.321 |
| C-H | CCOC1COC2CCC[CH]C2C1 + hydrogen atom, [H] | 4.308 |
| C-H | CCOC1COC2CCCC[C]2C1 + hydrogen atom, [H] | 4.273 |
| C-H | CCOC1[CH]C2CCCCC2OC1 + hydrogen atom, [H] | 4.408 |